# Enthalpies of homolysis, calculated (isolated molecules, 298.15 K, some bonds left out, ±0.02 eV)

## CC(=O)OCC(=O)c1cccc(O)c1

{"bond": "C-O", "radicals_formed": "CC([O])=O + [CH2]C(=O)c1cccc(O)c1", "enthalpy_of_homolysis_ev": 3.529}
{"bond": "C-C", "radicals_formed": "[CH2]OC(C)=O + O=[C]c1cccc(O)c1", "enthalpy_of_homolysis_ev": 3.567}
{"bond": "O-H", "radicals_formed": "CC(=O)OCC(=O)c1cccc([O])c1 + [H]", "enthalpy_of_homolysis_ev": 3.866}
{"bond": "C-H", "radicals_formed": "CC(=O)O[CH]C(=O)c1cccc(O)c1 + [H]", "enthalpy_of_homolysis_ev": 3.919}
{"bond": "C-C", "radicals_formed": "[CH3] + O=[C]OCC(=O)c1cccc(O)c1", "enthalpy_of_homolysis_ev": 4.168}
{"bond": "C-C", "radicals_formed": "CC(=O)OC[C]=O + Oc1c[c]ccc1", "enthalpy_of_homolysis_ev": 4.293}
{"bond": "C-H", "radicals_formed": "[CH2]C(=O)OCC(=O)c1cccc(O)c1 + [H]", "enthalpy_of_homolysis_ev": 4.317}
{"bond": "C-O", "radicals_formed": "C[C]=O + [O]CC(=O)c1cccc(O)c1", "enthalpy_of_homolysis_ev": 4.367}
{"bond": "C-O", "radicals_formed": "CC(=O)OCC(=O)c1c[c]ccc1 + [OH]", "enthalpy_of_homolysis_ev": 4.862}
{"bond": "C-H", "radicals_formed": "CC(=O)OCC(=O)c1[c]ccc(O)c1 + [H]", "enthalpy_of_homolysis_ev": 4.888}
{"bond": "C-H", "radicals_formed": "CC(=O)OCC(=O)c1c[c]cc(O)c1 + [H]", "enthalpy_of_homolysis_ev": 4.904}
{"bond": "C-H", "radicals_formed": "CC(=O)OCC(=O)c1[c]c(O)ccc1 + [H]", "enthalpy_of_homolysis_ev": 4.909}
{"bond": "C-H", "radicals_formed": "CC(=O)OCC(=O)c1cc[c]c(O)c1 + [H]", "enthalpy_of_homolysis_ev": 4.951}

## CC#CC=NOC(=O)Cc1ccco1

{"bond": "N-O", "radicals_formed": "CC#CC=[N] + [O]C(=O)Cc1ccco1", "enthalpy_of_homolysis_ev": 2.296}
{"bond": "C-O", "radicals_formed": "CC#CC=N[O] + O=[C]Cc1ccco1", "enthalpy_of_homolysis_ev": 3.165}
{"bond": "C-C", "radicals_formed": "CC#CC=NO[C]=O + [CH2]c1ccco1", "enthalpy_of_homolysis_ev": 3.251}
{"bond": "C-H", "radicals_formed": "CC#CC=NOC(=O)[CH]c1ccco1 + [H]", "enthalpy_of_homolysis_ev": 3.463}
{"bond": "C-H", "radicals_formed": "[CH2]C#CC=NOC(=O)Cc1ccco1 + [H]", "enthalpy_of_homolysis_ev": 3.886}
{"bond": "C-H", "radicals_formed": "CC#C[C]=NOC(=O)Cc1ccco1 + [H]", "enthalpy_of_homolysis_ev": 4.399}
{"bond": "C-C", "radicals_formed": "[CH2]C(=O)ON=CC#CC + [c]1ccco1", "enthalpy_of_homolysis_ev": 4.653}
{"bond": "C-H", "radicals_formed": "CC#CC=NOC(=O)Cc1c[c]co1 + [H]", "enthalpy_of_homolysis_ev": 5.187}
{"bond": "C-H", "radicals_formed": "CC#CC=NOC(=O)Cc1cc[c]o1 + [H]", "enthalpy_of_homolysis_ev": 5.196}
{"bond": "C-H", "radicals_formed": "CC#CC=NOC(=O)Cc1[c]cco1 + [H]", "enthalpy_of_homolysis_ev": 5.208}
{"bond": "C-C", "radicals_formed": "[C]#CC + [CH]=NOC(=O)Cc1ccco1", "enthalpy_of_homolysis_ev": 5.714}

## N#CC(O)(CCc1ccccc1)C(N)=O

{"bond": "C-C", "radicals_formed": "N#C[C](O)C(N)=O + [CH2]Cc1ccccc1", "enthalpy_of_homolysis_ev": 3.103}
{"bond": "C-C", "radicals_formed": "N#C[C](O)CCc1ccccc1 + N[C]=O", "enthalpy_of_homolysis_ev": 3.233}
{"bond": "C-C", "radicals_formed": "[CH2]C(O)(C#N)C(N)=O + [CH2]c1ccccc1", "enthalpy_of_homolysis_ev": 3.491}
{"bond": "C-O", "radicals_formed": "N#C[C](CCc1ccccc1)C(N)=O + [OH]", "enthalpy_of_homolysis_ev": 3.568}
{"bond": "C-H", "radicals_formed": "N#CC(O)(C[CH]c1ccccc1)C(N)=O + [H]", "enthalpy_of_homolysis_ev": 3.789}
{"bond": "C-C", "radicals_formed": "[C]#N + NC(=O)[C](O)CCc1ccccc1", "enthalpy_of_homolysis_ev": 4.272}
{"bond": "C-H", "radicals_formed": "N#CC(O)([CH]Cc1ccccc1)C(N)=O + [H]", "enthalpy_of_homolysis_ev": 4.346}
{"bond": "C-C", "radicals_formed": "[CH2]CC(O)(C#N)C(N)=O + [c]1ccccc1", "enthalpy_of_homolysis_ev": 4.476}
{"bond": "C-N", "radicals_formed": "N#CC(O)([C]=O)CCc1ccccc1 + [NH2]", "enthalpy_of_homolysis_ev": 4.510}
{"bond": "O-H", "radicals_formed": "N#CC([O])(CCc1ccccc1)C(N)=O + [H]", "enthalpy_of_homolysis_ev": 4.659}
{"bond": "C-H", "radicals_formed": "N#CC(O)(CCc1[c]cccc1)C(N)=O + [H]", "enthalpy_of_homolysis_ev": 4.881}
{"bond": "C-H", "radicals_formed": "N#CC(O)(CCc1c[c]ccc1)C(N)=O + [H]", "enthalpy_of_homolysis_ev": 4.883}
{"bond": "C-H", "radicals_formed": "N#CC(O)(CCc1cc[c]cc1)C(N)=O + [H]", "enthalpy_of_homolysis_ev": 4.900}
{"bond": "N-H", "radicals_formed": "N#CC(O)(CCc1ccccc1)C([NH])=O + [H]", "enthalpy_of_homolysis_ev": 5.008}

## C#CCSc1conn1

{"bond": "C-H", "radicals_formed": "C#C[CH]Sc1conn1 + [H]", "enthalpy_of_homolysis_ev": 3.739}
{"bond": "C-S", "radicals_formed": "C#CC[S] + [c]1conn1", "enthalpy_of_homolysis_ev": 4.187}
{"bond": "C-C", "radicals_formed": "[C]#C + [CH2]Sc1conn1", "enthalpy_of_homolysis_ev": 5.143}
{"bond": "C-H", "radicals_formed": "[C]#CCSc1conn1 + [H]", "enthalpy_of_homolysis_ev": 5.797}

## O=CC1CC=CC(=O)C1

{"bond": "C-C", "radicals_formed": "[CH]=O + O=C1C=CC[CH]C1", "enthalpy_of_homolysis_ev": 3.531}
{"bond": "C-H", "radicals_formed": "O=CC1[CH]C=CC(=O)C1 + [H]", "enthalpy_of_homolysis_ev": 3.633}
{"bond": "C-H", "radicals_formed": "O=C[C]1CC=CC(=O)C1 + [H]", "enthalpy_of_homolysis_ev": 3.758}
{"bond": "C-H", "radicals_formed": "O=[C]C1CC=CC(=O)C1 + [H]", "enthalpy_of_homolysis_ev": 3.896}
{"bond": "C-H", "radicals_formed": "O=CC1[CH]C(=O)C=CC1 + [H]", "enthalpy_of_homolysis_ev": 4.056}
{"bond": "C-H", "radicals_formed": "O=CC1C[C]=CC(=O)C1 + [H]", "enthalpy_of_homolysis_ev": 4.714}
{"bond": "C-H", "radicals_formed": "O=CC1CC=[C]C(=O)C1 + [H]", "enthalpy_of_homolysis_ev": 4.915}

## Clc1cc(C2CC2)ccn1

{"bond": "C-Cl", "radicals_formed": "[Cl] + [c]1cc(C2CC2)ccn1", "enthalpy_of_homolysis_ev": 4.038}
{"bond": "C-H", "radicals_formed": "Clc1cc([C]2CC2)ccn1 + [H]", "enthalpy_of_homolysis_ev": 4.290}
{"bond": "C-H", "radicals_formed": "Clc1cc(C2CC2)c[c]n1 + [H]", "enthalpy_of_homolysis_ev": 4.694}
{"bond": "C-H", "radicals_formed": "Clc1cc(C2[CH]C2)ccn1 + [H]", "enthalpy_of_homolysis_ev": 4.710}
{"bond": "C-H", "radicals_formed": "Clc1cc(C2CC2)[c]cn1 + [H]", "enthalpy_of_homolysis_ev": 4.929}
{"bond": "C-C", "radicals_formed": "Clc1c[c]ccn1 + [CH]1CC1", "enthalpy_of_homolysis_ev": 4.936}
{"bond": "C-H", "radicals_formed": "Clc1[c]c(C2CC2)ccn1 + [H]", "enthalpy_of_homolysis_ev": 4.940}

## C=CC(SC=CC1CCC1)c1ccccc1

{"bond": "C-S", "radicals_formed": "C=C[CH]c1ccccc1 + [S]C=CC1CCC1", "enthalpy_of_homolysis_ev": 1.928}
{"bond": "C-H", "radicals_formed": "C=C[C](SC=CC1CCC1)c1ccccc1 + [H]", "enthalpy_of_homolysis_ev": 3.379}
{"bond": "C-H", "radicals_formed": "C=CC(SC=C[C]1CCC1)c1ccccc1 + [H]", "enthalpy_of_homolysis_ev": 3.594}
{"bond": "C-C", "radicals_formed": "[CH]=C + [CH](SC=CC1CCC1)c1ccccc1", "enthalpy_of_homolysis_ev": 3.636}
{"bond": "C-C", "radicals_formed": "C=C[CH]SC=CC1CCC1 + [c]1ccccc1", "enthalpy_of_homolysis_ev": 3.669}
{"bond": "C-S", "radicals_formed": "C=CC([S])c1ccccc1 + [CH]=CC1CCC1", "enthalpy_of_homolysis_ev": 3.783}
{"bond": "C-H", "radicals_formed": "C=CC(SC=CC1C[CH]C1)c1ccccc1 + [H]", "enthalpy_of_homolysis_ev": 4.356}
{"bond": "C-H", "radicals_formed": "C=CC(SC=CC1[CH]CC1)c1ccccc1 + [H]", "enthalpy_of_homolysis_ev": 4.366}
{"bond": "C-C", "radicals_formed": "[CH]=CSC(C=C)c1ccccc1 + [CH]1CCC1", "enthalpy_of_homolysis_ev": 4.443}
{"bond": "C-H", "radicals_formed": "C=CC(S[C]=CC1CCC1)c1ccccc1 + [H]", "enthalpy_of_homolysis_ev": 4.502}
{"bond": "C-H", "radicals_formed": "C=[C]C(SC=CC1CCC1)c1ccccc1 + [H]", "enthalpy_of_homolysis_ev": 4.662}
{"bond": "C-H", "radicals_formed": "C=CC(SC=[C]C1CCC1)c1ccccc1 + [H]", "enthalpy_of_homolysis_ev": 4.666}
{"bond": "C-H", "radicals_formed": "[CH]=CC(SC=CC1CCC1)c1ccccc1 + [H]", "enthalpy_of_homolysis_ev": 4.847}
{"bond": "C-H", "radicals_formed": "C=CC(SC=CC1CCC1)c1c[c]ccc1 + [H]", "enthalpy_of_homolysis_ev": 4.883}
{"bond": "C-H", "radicals_formed": "C=CC(SC=CC1CCC1)c1[c]cccc1 + [H]", "enthalpy_of_homolysis_ev": 4.885}
{"bond": "C-H", "radicals_formed": "C=CC(SC=CC1CCC1)c1cc[c]cc1 + [H]", "enthalpy_of_homolysis_ev": 4.895}

## C#CCO[SiH2]C(C)=O

{"bond": "C-Si", "radicals_formed": "C#CCO[SiH2] + C[C]=O", "enthalpy_of_homolysis_ev": 3.207}
{"bond": "C-O", "radicals_formed": "C#C[CH2] + CC(=O)[SiH2][O]", "enthalpy_of_homolysis_ev": 3.219}
{"bond": "C-C", "radicals_formed": "C#CCO[SiH2][C]=O + [CH3]", "enthalpy_of_homolysis_ev": 3.270}
{"bond": "C-H", "radicals_formed": "C#C[CH]O[SiH2]C(C)=O + [H]", "enthalpy_of_homolysis_ev": 3.680}
{"bond": "Si-H", "radicals_formed": "C#CCO[SiH]C(C)=O + [H]", "enthalpy_of_homolysis_ev": 3.912}
{"bond": "C-H", "radicals_formed": "C#CCO[SiH2]C([CH2])=O + [H]", "enthalpy_of_homolysis_ev": 4.113}
{"bond": "O-Si", "radicals_formed": "C#CC[O] + CC(=O)[SiH2]", "enthalpy_of_homolysis_ev": 4.894}
{"bond": "C-C", "radicals_formed": "[C]#C + [CH2]O[SiH2]C(C)=O", "enthalpy_of_homolysis_ev": 5.218}
{"bond": "C-H", "radicals_formed": "[C]#CCO[SiH2]C(C)=O + [H]", "enthalpy_of_homolysis_ev": 5.780}